# Calculated conformers (isolated molecules, atoms numbered as in the SMILES, hydrogens last, ±0.4 kJ/mol)

## CS(=O)(=O)[C@H]1C[C@@H](NS(=O)(=O)[C@@H]2CCO2)CN1

conformer	shape	relative energy (kJ/mol)
1	C1-S2-C5-C6 53°; C6-C7-N8-S9 -62°; C7-N8-S9-O10 -33°; N8-S9-C12-C13 53°; hydrogen bond N8-H···O4 1.95 Å	0.00
2	C1-S2-C5-C6 -61°; C6-C7-N8-S9 -135°; C7-N8-S9-O10 173°; N8-S9-C12-C13 160°	3.45
3	C1-S2-C5-C6 77°; C6-C7-N8-S9 -77°; C7-N8-S9-O10 8°; N8-S9-C12-C13 -75°; hydrogen bond N8-H···O3 2.09 Å	3.54
4	C1-S2-C5-C6 178°; C6-C7-N8-S9 174°; C7-N8-S9-O10 -102°; N8-S9-C12-C13 160°; hydrogen bond N8-H···O4 2.09 Å	4.11
5	C1-S2-C5-C6 -173°; C6-C7-N8-S9 -81°; C7-N8-S9-O10 139°; N8-S9-C12-C13 -75°; hydrogen bond N8-H···O3 2.11 Å	7.97

## Clc1nnnc(Cl)c1Oc1nnon1

conformer	shape	relative energy (kJ/mol)
1	C6-C8-O9-C10 -92°; C8-O9-C10-N11 180°	0.00
2	C6-C8-O9-C10 -92°; C8-O9-C10-N11 1°	3.23

14
Clc1nnnc(Cl)c1Oc1nnon1 conformer 1, 0.00 kJ/mol
Cl 2.413 0.574 1.294
C 0.732 0.805 1.440
N 0.239 1.014 2.656
N -1.059 1.189 2.815
N -1.896 1.150 1.795
C -1.430 0.940 0.568
Cl -2.556 0.882 -0.708
C -0.080 0.766 0.321
O 0.422 0.637 -0.948
C 0.523 -0.618 -1.395
N 1.008 -0.859 -2.653
N 0.989 -2.107 -2.799
O 0.494 -2.681 -1.639
N 0.201 -1.693 -0.748

14
Clc1nnnc(Cl)c1Oc1nnon1 conformer 2, 3.23 kJ/mol
Cl -0.255 2.707 -0.606
C 0.575 1.638 0.429
N 1.742 2.037 0.923
N 2.426 1.233 1.715
N 1.991 0.026 2.022
C 0.826 -0.396 1.544
Cl 0.321 -1.969 1.959
C 0.040 0.398 0.728
O -1.208 0.018 0.315
C -1.274 -0.621 -0.857
N -0.180 -0.928 -1.620
N -0.619 -1.526 -2.640
O -1.991 -1.605 -2.536
N -2.395 -1.014 -1.376

## CN[C@]1(Cl)C[C@](NN)(C(=O)O)[C@]2(S(C)(=O)=O)CCCC[C@@H]12

conformer	shape	relative energy (kJ/mol)
1	C1-N2-C3-Cl4 60°; C5-C6-N7-N8 -56°; C6-N7-N8-H29 85°; C5-C6-C9-O10 -28°; C6-C9-O11-H31 -10°; C6 on C12 equatorial; S13 on C12 axial; C3 on C21 equatorial; hydrogen bond N7-H···O15 1.94 Å	0.00
2	C1-N2-C3-Cl4 61°; C5-C6-N7-N8 -176°; C6-N7-N8-H29 -90°; C5-C6-C9-O10 -25°; C6-C9-O11-H31 -1°; C6 on C12 equatorial; S13 on C12 axial; C3 on C21 equatorial; hydrogen bond N2-H···O10 2.24 Å; hydrogen bond N8-H···O16 1.95 Å	0.33
3	C1-N2-C3-Cl4 59°; C5-C6-N7-N8 -65°; C6-N7-N8-H29 -83°; C5-C6-C9-O10 -21°; C6-C9-O11-H31 178°; C6 on C12 equatorial; S13 on C12 axial; C3 on C21 equatorial; hydrogen bond N7-H···O15 2.00 Å	9.96
4	C1-N2-C3-Cl4 61°; C5-C6-N7-N8 -66°; C6-N7-N8-H29 -148°; C5-C6-C9-O10 -21°; C6-C9-O11-H31 180°; C6 on C12 equatorial; S13 on C12 axial; C3 on C21 equatorial; hydrogen bond N7-H···O16 2.03 Å	10.87
5	C1-N2-C3-Cl4 -61°; C5-C6-N7-N8 -68°; C6-N7-N8-H29 -144°; C5-C6-C9-O10 170°; C6-C9-O11-H31 -180°; C6 on C12 equatorial; S13 on C12 axial; C3 on C21 equatorial; hydrogen bond N7-H···O16 2.02 Å	16.30

## CN[C@]1(Cl)C[C@](NN)(C(=O)O)[C@@]2(S(C)(=O)=O)CCCC[C@H]21

conformer	shape	relative energy (kJ/mol)
1	C1-N2-C3-Cl4 51°; C5-C6-N7-N8 174°; C6-N7-N8-H29 -161°; C5-C6-C9-O10 141°; C6-C9-O11-H31 -11°; C6 on C12 equatorial; S13 on C12 axial; C3 on C21 axial; hydrogen bond N8-H···O10 2.18 Å; hydrogen bond O11-H···N2 1.74 Å	0.00
2	C1-N2-C3-Cl4 54°; C5-C6-N7-N8 -178°; C6-N7-N8-H29 -166°; C5-C6-C9-O10 111°; C6-C9-O11-H31 -179°; C6 on C12 equatorial; S13 on C12 axial; C3 on C21 axial; hydrogen bond N8-H···O10 2.22 Å	3.01
3	C1-N2-C3-Cl4 -64°; C5-C6-N7-N8 49°; C6-N7-N8-H29 -143°; C5-C6-C9-O10 146°; C6-C9-O11-H31 8°; C6 on C12 equatorial; S13 on C12 axial; C3 on C21 axial; hydrogen bond O11-H···N2 1.71 Å	9.93
4	C1-N2-C3-Cl4 -71°; C5-C6-N7-N8 177°; C6-N7-N8-H29 -164°; C5-C6-C9-O10 -52°; C6-C9-O11-H31 -178°; C6 on C12 equatorial; S13 on C12 axial; C3 on C21 axial; hydrogen bond N2-H···O10 2.07 Å	12.02
5	C1-N2-C3-Cl4 62°; C5-C6-N7-N8 -57°; C6-N7-N8-H29 35°; C5-C6-C9-O10 -28°; C6-C9-O11-H31 174°; C6 on C12 equatorial; S13 on C12 axial; C3 on C21 axial; hydrogen bond N2-H···O10 2.21 Å	13.19